# Computed reaction energies (gas phase, 298.15 K, ±0.6 kcal/mol)

| reaction | type | ΔH (kcal/mol) |
| --- | --- | --- |
| CC(=O)OCN=CN + chlorine, ClCl → NC=NCOC(=O)CCl + hydrogen chloride, Cl | chlorination of a saturated carbon | -23.4 |
| CCC=CCCN + chlorine, ClCl → CCC=CC(Cl)CN + hydrogen chloride, Cl | chlorination of a saturated carbon | -31.5 |
| COC(=S)CC#N + methane, C → acetonitrile, CC#N + COC(C)=S | exchange of groups with methane | -2.8 |
| NC(=O)CC(=O)OO + chlorine, ClCl → NC(=O)C(Cl)C(=O)OO + hydrogen chloride, Cl | chlorination of a saturated carbon | -21.2 |
| Oc1cc(S)ccc1F + chlorine, ClCl → Oc1c(F)ccc(S)c1Cl + hydrogen chloride, Cl | chlorination of the aromatic ring | -27.1 |
| C#Cc1cc(Cl)on1 + nitric acid, O[N+](=O)[O-] → C#Cc1noc(Cl)c1[N+](=O)[O-] + water, O | nitration of the aromatic ring with nitric acid | -19.2 |
| Oc1ccncc1 + nitric acid, O[N+](=O)[O-] → O=[N+]([O-])c1cnccc1O + water, O | nitration of the aromatic ring with nitric acid | -31.9 |
| NC1C=N1 + hydrogen, [H][H] → NC1CN1 | hydrogenation of the C=N bond | -33.4 |
| C#CCC1CC1C=C + hydrogen chloride, Cl → C#CCC1CC1C(C)Cl | addition of hydrogen chloride to the C=C bond | -18.3 |
| COC(=S)CN + methane, C → methylamine, CN + COC(C)=S | exchange of groups with methane | 3.5 |
| FCN=CCBr + hydrogen, [H][H] → FCNCCBr | hydrogenation of the C=N bond | -25.6 |
| c1noc2c1CCC2 + chlorine, ClCl → ClC1CCc2oncc21 + hydrogen chloride, Cl | chlorination of a saturated carbon | -30.2 |